Computed geometry (gas phase, Å, at the energy minimum)

10
C2H4O3S
H -0.348 2.100 -1.289
H 1.574 -0.508 -0.852
O -1.277 -1.933 1.231
H -1.639 -1.068 1.519
C -0.135 -0.148 0.381
S 0.325 1.163 -1.966
O -0.190 -1.488 0.402
C 0.981 0.330 -0.498
H 1.611 1.005 0.076
O -0.903 0.547 0.998

Structure: O=C(CS)OO